## Computed conformers (gas phase, atoms numbered as in the SMILES, hydrogens last, ±0.004 eV)

### COc1ccc(/C=C(\C)[S@@](C)=O)cc1

conformer,shape,ΔE (eV)
1,C1-O2-C3-C4 -179°; C5-C6-C7-C8 -28°; C7-C8-S10-C11 -115°,0.000
2,C1-O2-C3-C4 179°; C5-C6-C7-C8 153°; C7-C8-S10-C11 -115°,0.004
3,C1-O2-C3-C4 0°; C5-C6-C7-C8 28°; C7-C8-S10-C11 114°,0.029
4,C1-O2-C3-C4 1°; C5-C6-C7-C8 29°; C7-C8-S10-C11 -106°,0.038

### COC(=O)COc1cccc(NC(C)=O)c1

conformer,shape,ΔE (eV)
1,C1-O2-C3-O4 4°; O2-C3-C5-O6 158°; C3-C5-O6-C7 -67°; C5-O6-C7-C8 -178°; C10-C11-N12-C13 -163°,0.000
2,C1-O2-C3-O4 -1°; O2-C3-C5-O6 174°; C3-C5-O6-C7 179°; C5-O6-C7-C8 179°; C10-C11-N12-C13 179°,0.056
3,C1-O2-C3-O4 3°; O2-C3-C5-O6 25°; C3-C5-O6-C7 68°; C5-O6-C7-C8 2°; C10-C11-N12-C13 3°,0.056
4,C1-O2-C3-O4 3°; O2-C3-C5-O6 32°; C3-C5-O6-C7 66°; C5-O6-C7-C8 -177°; C10-C11-N12-C13 3°,0.057
5,C1-O2-C3-O4 1°; O2-C3-C5-O6 -169°; C3-C5-O6-C7 73°; C5-O6-C7-C8 3°; C10-C11-N12-C13 -2°,0.066

### C1C[C@@H]2CCS[C@@H]2CO1

conformer,shape,ΔE (eV)
1,C4 on C3 axial; S6 on C7 equatorial,0.000
2,C4 on C3 equatorial; S6 on C7 axial,0.038
3,differs in other angles,0.181
4,differs in other angles,0.200

### C/C(O)=C/CC#N

conformer,shape,ΔE (eV)
1,C1-C2-O3-H11 179°; C2-C4-C5-C6 1°; hydrogen bond O3-H···N7 2.22 Å,0.000
2,C1-C2-O3-H11 171°; C2-C4-C5-C6 24°; hydrogen bond O3-H···N7 2.27 Å,0.000
3,C1-C2-O3-H11 1°; C2-C4-C5-C6 121°,0.013

14
C/C(O)=C/CC#N conformer 1, 0.000 eV
C 1.859 0.349 -1.123
C 0.744 0.067 -0.172
O 1.243 -0.226 1.055
C -0.544 0.116 -0.543
C -1.797 -0.132 0.254
C -1.584 -0.466 1.661
N -1.375 -0.726 2.769
H 1.481 0.575 -2.116
H 2.521 -0.514 -1.179
H 2.446 1.192 -0.762
H 0.546 -0.405 1.695
H -0.728 0.370 -1.576
H -2.370 -0.949 -0.189
H -2.441 0.749 0.226

14
C/C(O)=C/CC#N conformer 2, 0.000 eV
C -0.615 0.541 2.038
C 0.017 0.261 0.716
O 1.358 0.457 0.785
C -0.691 -0.119 -0.356
C -0.211 -0.395 -1.758
C 1.202 -0.759 -1.853
N 2.330 -1.015 -1.880
H -1.693 0.418 1.992
H -0.382 1.559 2.347
H -0.208 -0.132 2.792
H 1.806 0.152 -0.011
H -1.757 -0.217 -0.217
H -0.372 0.468 -2.408
H -0.784 -1.218 -2.186

14
C/C(O)=C/CC#N conformer 3, 0.013 eV
C -1.110 0.199 -1.802
C -0.563 -0.203 -0.475
O -0.896 -1.461 -0.048
C 0.207 0.568 0.294
C 0.740 0.123 1.625
C 2.205 0.149 1.661
N 3.361 0.186 1.678
H -0.802 1.209 -2.055
H -2.201 0.161 -1.794
H -0.753 -0.476 -2.581
H -1.439 -1.886 -0.714
H 0.465 1.553 -0.061
H 0.407 -0.890 1.843
H 0.379 0.768 2.427

### CS(=O)(=O)CC[C@@H](Cl)B(O)O

conformer,shape,ΔE (eV)
1,C1-S2-C5-C6 -168°; S2-C5-C6-C7 -63°; C5-C6-C7-Cl8 -177°; C6-C7-B9-O10 80°; C7-B9-O10-H20 6°; hydrogen bond O10-H···O3 1.87 Å,0.000
2,C1-S2-C5-C6 64°; S2-C5-C6-C7 173°; C5-C6-C7-Cl8 167°; C6-C7-B9-O10 67°; C7-B9-O10-H20 -179°,0.110
3,C1-S2-C5-C6 71°; S2-C5-C6-C7 176°; C5-C6-C7-Cl8 -68°; C6-C7-B9-O10 61°; C7-B9-O10-H20 5°,0.234
4,C1-S2-C5-C6 64°; S2-C5-C6-C7 175°; C5-C6-C7-Cl8 175°; C6-C7-B9-O10 155°; C7-B9-O10-H20 177°,0.311

### COC(N)(CCF)OC

conformer,shape,ΔE (eV)
1,C1-O2-C3-N4 -173°; O2-C3-N4-H13 -28°; O2-C3-C5-C6 -179°; C3-C5-C6-F7 -68°; O2-C3-O8-C9 -62°,0.000
2,C1-O2-C3-N4 54°; O2-C3-N4-H13 -140°; O2-C3-C5-C6 176°; C3-C5-C6-F7 76°; O2-C3-O8-C9 -53°,0.027
3,C1-O2-C3-N4 62°; O2-C3-N4-H13 -177°; O2-C3-C5-C6 -164°; C3-C5-C6-F7 -65°; O2-C3-O8-C9 -58°,0.037
4,C1-O2-C3-N4 -174°; O2-C3-N4-H13 -32°; O2-C3-C5-C6 56°; C3-C5-C6-F7 -78°; O2-C3-O8-C9 -59°,0.073
5,C1-O2-C3-N4 60°; O2-C3-N4-H13 174°; O2-C3-C5-C6 -53°; C3-C5-C6-F7 85°; O2-C3-O8-C9 -53°,0.085